# Enthalpies of isomers of C11H13N3O3S, computed (gas phase, 298.15 K, from a machine-learned potential, ±3 kJ/mol)

isomer	ΔH relative to the lowest isomer listed (kJ/mol)
CCc1ncc2c(S(C)(=O)=O)ccc(NO)c2n1	148.2
CNc1cc2c(S(N)(=O)=O)nccc2cc1OC	45.0
CS(=O)(=O)CNC(=O)[C@H](N)c1ccc(C#N)cc1	0.0